# Heats of reaction, computed (isolated molecules, 298.15 K, machine-learned potential, ±0.6 kcal/mol)

reaction,type,reaction enthalpy (kcal/mol)
NN1CCOC(F)C1 + ClCl = NN1CCOC(F)(Cl)C1 + Cl,chlorination of a saturated carbon,-31.2
NN1CCOC(F)C1 + ClCl = NN1CCOC(F)C1Cl + Cl,chlorination of a saturated carbon,-30.7
NN1CCOC(S)C1 + ClCl = NN1CC(S)OC(Cl)C1 + Cl,chlorination of a saturated carbon,-30.9
NN1CCOC(S)C1 + ClCl = NN1CC(S)OCC1Cl + Cl,chlorination of a saturated carbon,-34.2
O=C(O)C1CNCCO1 + C = CC1CNCCO1 + O=CO,exchange of groups with methane,5.2
O=C(O)C1CNCCO1 + ClCl = O=C(O)C1(Cl)CNCCO1 + Cl,chlorination of a saturated carbon,-31.3
O=C(O)C1CNCCO1 + ClCl = O=C(O)C1CNCC(Cl)O1 + Cl,chlorination of a saturated carbon,-32.4
O=C(O)C1CNCCO1 + CO = COC(=O)C1CNCCO1 + O,esterification with methanol,-3.7
O=C(O)C1CNCCO1 + CN = CNC(=O)C1CNCCO1 + O,condensation of the acid with methylamine,-10.1
O=C(O)C1CNCCO1 = C1COCCN1 + O=C=O,loss of carbon dioxide,-5.9
O=C(O)N1CCOCC1 + CO = COC(=O)N1CCOCC1 + O,esterification with methanol,-4.1
O=C(O)N1CCOCC1 + ClCl = O=C(O)N1CCOCC1Cl + Cl,chlorination of a saturated carbon,-31.2
O=C(O)N1CCOCC1 + ClCl = O=C(O)N1CCOC(Cl)C1 + Cl,chlorination of a saturated carbon,-32.6
O=C(O)N1CCOCC1 + CN = CNC(=O)N1CCOCC1 + O,condensation of the acid with methylamine,-2.8